# Enthalpies of homolysis (calculated, isolated molecules, 298.15 K, some bonds left out, machine-learned potential, ±0.5 kcal/mol)

## O=C(O)C(CBr)c1ccco1

bond: radicals formed | enthalpy of homolysis (kcal/mol)
C-O: O=[C]C(CBr)c1ccco1 + [OH] | 109.5
C-C: O=[C]O + BrC[CH]c1ccco1 | 73.2
C-C: O=C(O)[CH]c1ccco1 + [CH2]Br | 67.1
C-Br: [CH2]C(C(=O)O)c1ccco1 + [Br] | 71.7
C-C: O=C(O)[CH]CBr + [c]1ccco1 | 102.9
O-H: [O]C(=O)C(CBr)c1ccco1 + [H] | 110.3
C-H: O=C(O)[C](CBr)c1ccco1 + [H] | 77.0
C-H: O=C(O)C([CH]Br)c1ccco1 + [H] | 100.4
C-H: O=C(O)C(CBr)c1[c]cco1 + [H] | 120.8
C-H: O=C(O)C(CBr)c1c[c]co1 + [H] | 120.1
C-H: O=C(O)C(CBr)c1cc[c]o1 + [H] | 120.2

## FC(F)CCCc1cccs1

C-F: [F] + F[CH]CCCc1cccs1 | 121.3
C-C: F[CH]F + [CH2]CCc1cccs1 | 96.3
C-C: [CH2]C(F)F + [CH2]Cc1cccs1 | 92.7
C-C: [CH2]CC(F)F + [CH2]c1cccs1 | 75.3
C-C: [CH2]CCC(F)F + [c]1cccs1 | 108.4
C-H: F[C](F)CCCc1cccs1 + [H] | 101.0
C-H: FC(F)[CH]CCc1cccs1 + [H] | 101.2
C-H: FC(F)C[CH]Cc1cccs1 + [H] | 99.8
C-H: FC(F)CC[CH]c1cccs1 + [H] | 85.3
C-H: FC(F)CCCc1[c]ccs1 + [H] | 115.4
C-H: FC(F)CCCc1c[c]cs1 + [H] | 115.4
C-H: FC(F)CCCc1cc[c]s1 + [H] | 117.7

## NC(C(=O)O)C(=O)NCC(=O)O

C-N: [NH2] + O=C(O)[CH]C(=O)NCC(=O)O | 82.3
C-C: N[CH]C(=O)NCC(=O)O + O=[C]O | 81.5
C-O: NC([C]=O)C(=O)NCC(=O)O + [OH] | 114.2
C-C: N[CH]C(=O)O + O=[C]NCC(=O)O | 72.1
C-N: NC([C]=O)C(=O)O + [NH]CC(=O)O | 103.2
C-N: [NH]C(=O)C(N)C(=O)O + [CH2]C(=O)O | 94.2
C-C: [CH2]NC(=O)C(N)C(=O)O + O=[C]O | 84.7
C-O: NC(C(=O)O)C(=O)NC[C]=O + [OH] | 109.8
N-H: [NH]C(C(=O)O)C(=O)NCC(=O)O + [H] | 103.1
C-H: N[C](C(=O)O)C(=O)NCC(=O)O + [H] | 74.9
N-H: NC(C(=O)O)C(=O)[N]CC(=O)O + [H] | 112.4
C-H: NC(C(=O)O)C(=O)N[CH]C(=O)O + [H] | 88.1
O-H: NC(C(=O)O)C(=O)NCC([O])=O + [H] | 111.2